## Bonds broken and formed (calculated, gas phase, 298.15 K, bond dissociation enthalpies in kcal/mol, from a machine-learned potential, ±0.6 kcal/mol)

CC(C)(C)c1ccc(C=O)nn1 + hydrogen bromide (Br) -> O=CBr + CC(C)(C)c1cccnn1
Broken: C-C in CC(C)(C)c1ccc(C=O)nn1 95.5, Br-H in hydrogen bromide (Br) 87.2
Formed: C-Br in O=CBr 67.7, C-H in CC(C)(C)c1cccnn1 109.1
ΔH = 182.7 - 176.8 = 5.9 kcal/mol